Geometry (calculated, isolated molecules, Å, at the energy minimum)

35
C11H19BrF3N
C -1.635 0.475 1.903
H 2.058 2.390 2.262
C -0.409 -1.122 -1.283
C -0.245 -1.121 -3.833
Br -3.001 1.243 0.701
C -0.920 -0.646 1.161
F 0.238 -2.360 -4.015
H -1.496 -1.104 -1.397
H -1.510 2.254 3.032
H 2.873 0.386 1.386
F 0.166 -0.393 -4.881
H 1.289 -0.548 -2.511
H -0.076 0.552 -2.597
C 1.504 2.011 1.400
H -0.300 -2.933 -0.088
N 1.342 -0.146 0.125
H 1.935 2.487 0.517
H 1.116 -2.670 -1.114
C -0.809 1.606 2.507
H -1.681 -1.371 0.869
H 1.392 0.047 2.251
C 0.031 -2.568 -1.061
H -0.386 -3.226 -1.819
C -0.105 -0.218 -0.078
H -2.244 0.038 2.691
C 1.792 0.518 1.343
H -0.454 2.507 0.583
H -0.441 0.777 -0.366
H -0.173 1.159 3.278
F -1.581 -1.210 -3.919
C 0.041 2.452 1.551
H 1.708 -1.090 0.138
H -0.271 -1.155 1.880
H 0.051 3.476 1.925
C 0.202 -0.500 -2.539
SMILES: C[C@H](CC(F)(F)F)[C@H]1C[C@H](Br)CCCCN1